Isomers of C11H17F4N3O4S, calculated (isolated molecules, 298.15 K, machine-learned potential, ±1.4 kJ/mol)

isomer: enthalpy above the lowest of these (kJ/mol)
O=C(N[C@]1(OC(F)(F)F)CCCO1)N(CO)[C@H]1NC[C@H](S)[C@@H]1F: 6
O=C(N[C@]1(OC(F)(F)F)CCCO1)N(CO)[C@@H]1NC[C@H](S)[C@H]1F: 3
O=C(N[C@]1(OC(F)(F)F)CCCO1)N(CO)[C@H]1NC[C@H](S)[C@H]1F: 2
O=C(N[C@]1(OC(F)(F)F)CCCO1)N(CO)[C@@H]1NC[C@H](S)[C@@H]1F: 0